Bond strengths, computed (isolated molecules, 298.15 K, from a machine-learned potential, ±0.018 eV)

**dimethylaminoacetylene, C#CN(C)C**

| bond | radicals formed | bond dissociation enthalpy (eV) |
| --- | --- | --- |
| C-N | [C]#C + C[N]C | 4.910 |
| C-H | [C]#CN(C)C + hydrogen atom, [H] | 4.892 |
| C-H | C#CN([CH2])C + hydrogen atom, [H] | 4.060 |
| C-N | C#C[N]C + methyl radical, [CH3] | 2.934 |

**acetamidoacetylene, C#CNC(C)=O**

| bond | radicals formed | bond dissociation enthalpy (eV) |
| --- | --- | --- |
| C-N | [C]#C + CC([NH])=O | 5.473 |
| C-H | [C]#CNC(C)=O + hydrogen atom, [H] | 5.293 |
| C-H | C#CNC([CH2])=O + hydrogen atom, [H] | 4.273 |
| N-H | C#C[N]C(C)=O + hydrogen atom, [H] | 4.121 |
| C-C | C#CN[C]=O + methyl radical, [CH3] | 3.988 |
| C-N | C#C[NH] + acetyl radical, C[C]=O | 3.408 |

**acetoxyacetylene, C#COC(C)=O**

| bond | radicals formed | bond dissociation enthalpy (eV) |
| --- | --- | --- |
| C-H | [C]#COC(C)=O + hydrogen atom, [H] | 5.653 |
| C-O | [C]#C + CC([O])=O | 4.758 |
| C-H | C#COC([CH2])=O + hydrogen atom, [H] | 4.267 |
| C-C | C#CO[C]=O + methyl radical, [CH3] | 4.183 |
| C-O | C#C[O] + acetyl radical, C[C]=O | 2.578 |

**dimethylphosphinoacetylene, C#CP(C)C**

| bond | radicals formed | bond dissociation enthalpy (eV) |
| --- | --- | --- |
| C-H | [C]#CP(C)C + hydrogen atom, [H] | 5.359 |
| C-P | [C]#C + C[P]C | 4.796 |
| C-H | C#CP([CH2])C + hydrogen atom, [H] | 4.286 |
| C-P | C#C[P]C + methyl radical, [CH3] | 3.053 |